Conformers (calculated, isolated molecules, atoms numbered as in the SMILES, hydrogens last, ±0.1 kcal/mol):

**CCC[C@@H](Br)SC**

| conformer | shape | relative energy (kcal/mol) |
| --- | --- | --- |
| 1 | C1-C2-C3-C4 177°; C2-C3-C4-Br5 65°; C3-C4-S6-C7 174° | 0.00 |
| 2 | C1-C2-C3-C4 58°; C2-C3-C4-Br5 60°; C3-C4-S6-C7 173° | 0.06 |
| 3 | C1-C2-C3-C4 178°; C2-C3-C4-Br5 -69°; C3-C4-S6-C7 169° | 0.11 |
| 4 | C1-C2-C3-C4 -57°; C2-C3-C4-Br5 175°; C3-C4-S6-C7 173° | 0.37 |
| 5 | C1-C2-C3-C4 -177°; C2-C3-C4-Br5 176°; C3-C4-S6-C7 -54° | 0.51 |

**C(=N/[C@@]12CCCCC[C@H]1OC2)/C1CCCCC1**

| conformer | shape | relative energy (kcal/mol) |
| --- | --- | --- |
| 1 | C1-N2-C3-C4 78°; N2-C1-C12-C13 122°; C1 on C12 equatorial | 0.00 |
| 2 | C1-N2-C3-C4 77°; N2-C1-C12-C13 -115°; C1 on C12 axial | 2.33 |
| 3 | C1-N2-C3-C4 48°; N2-C1-C12-C13 63°; C1 on C12 equatorial | 4.11 |
| 4 | C1-N2-C3-C4 98°; N2-C1-C12-C13 -173°; C1 on C12 equatorial | 4.51 |

**C(=N\[C@@]12CCCCC[C@@H]1OC2)/C1CCCCC1**

| conformer | shape | relative energy (kcal/mol) |
| --- | --- | --- |
| 1 | C1-N2-C3-C4 94°; N2-C1-C12-C13 117°; C1 on C12 equatorial | 0.00 |
| 2 | C1-N2-C3-C4 94°; N2-C1-C12-C13 -121°; C1 on C12 equatorial | 0.05 |
| 3 | C1-N2-C3-C4 174°; N2-C1-C12-C13 124°; C1 on C12 equatorial | 1.96 |
| 4 | C1-N2-C3-C4 176°; N2-C1-C12-C13 118°; C1 on C12 equatorial | 4.61 |